A distorted molecule, computed positions (Å) and forces (meV/Å, ±9). Atoms in the order of the SMILES, hydrogens last

N#C[C@](O)(CC(N)=O)C(F)(F)F:

Energy above the relaxed shape: 4211 meV

Positions:
N1 1.697 -0.043 2.334
C2 1.245 0.276 1.095
C3 0.906 0.465 -0.212
O4 0.588 1.943 -0.416
C5 -0.480 -0.455 -0.388
C6 -1.554 0.001 0.463
N7 -2.382 -0.801 1.046
O8 -1.730 1.305 0.774
C9 1.812 0.013 -1.180
F10 2.171 -1.281 -0.934
F11 1.413 0.172 -2.451
F12 3.130 0.629 -1.122
H13 -0.290 2.036 -0.132
H14 -0.254 -1.468 -0.089
H15 -0.708 -0.326 -1.409
H16 -2.998 -0.674 1.684
H17 -2.084 -1.752 1.067

Forces:
N1 -4098 2791 -10717
C2 5855 -3291 14449
C3 -6681 3612 -364
O4 3540 -2946 -1223
C5 2353 506 213
C6 -1555 9101 2864
N7 4341 -4994 -4451
O8 1190 -4742 -2085
C9 6990 -1065 -3452
F10 -1205 700 -580
F11 28 -414 1323
F12 -3141 -430 95
H13 -2628 28 1163
H14 395 -378 -523
H15 -546 -276 -1218
H16 -4796 2522 4824
H17 -41 -723 -317